**Calculated conformers of O=Cc1nc(C2CC2)co1 (gas phase, atoms numbered as in the SMILES, hydrogens last, machine-learned potential, ±0.1 kcal/mol)**

| conformer | shape | ΔE (kcal/mol) |
| --- | --- | --- |
| 1 | O1-C2-C3-N4 -180°; N4-C5-C6-C7 -107° | 0.00 |
| 2 | O1-C2-C3-N4 1°; N4-C5-C6-C7 -145° | 1.59 |
| 3 | O1-C2-C3-N4 0°; N4-C5-C6-C7 -36° | 2.08 |